Relaxed molecules, calculated positions (Å). Atoms in the order of the SMILES, hydrogens last

Positions:
C1 3.957 2.516 -0.644
C2 2.727 1.840 -0.249
C3 1.706 1.283 0.079
C4 0.495 0.623 0.460
C5 0.076 0.618 1.792
C6 -1.102 -0.027 2.148
C7 -1.870 -0.668 1.184
C8 -1.469 -0.666 -0.153
C9 -2.289 -1.400 -1.182
C10 -2.048 -2.885 -1.066
O11 -2.911 -3.699 -0.854
C12 -0.287 -0.024 -0.505
H13 4.229 2.254 -1.665
H14 4.780 2.232 0.010
H15 3.837 3.597 -0.589
H16 0.676 1.118 2.538
H17 -1.423 -0.029 3.180
H18 -2.786 -1.172 1.465
H19 -1.990 -1.086 -2.184
H20 -3.354 -1.215 -1.057
H21 -0.992 -3.197 -1.170
H22 0.038 -0.012 -1.537

Bonds of each atom but hydrogen, with their lengths:
C1: C2 1.458, H13 1.089, H14 1.089, H15 1.089
C2: C1 1.458, C3 1.208
C3: C2 1.208, C4 1.431
C4: C3 1.431, C5 1.396, C12 1.400
C5: C4 1.396, C6 1.389, H16 1.080
C6: C5 1.389, C7 1.389, H17 1.081
C7: C6 1.389, C8 1.396, H18 1.083
C8: C7 1.396, C9 1.507, C12 1.390
C9: C8 1.507, C10 1.509, H19 1.092, H20 1.088
C10: C9 1.509, O11 1.205, H21 1.106
O11: C10 1.205
C12: C4 1.400, C8 1.390, H22 1.082

Double bond: C10=O11
Triple bond: C2#C3
Aromatic bonds: C4:C5, C4:C12, C5:C6, C6:C7, C7:C8, C8:C12

SMILES: CC#Cc1cccc(CC=O)c1

Positions:
F1 -1.963 1.620 -0.301
C2 -0.841 1.671 0.523
C3 -0.244 0.295 0.661
C4 0.223 -0.270 -0.672
C5 0.777 -1.673 -0.563
Cl6 2.264 -1.723 0.436
H7 -1.166 2.065 1.485
H8 -0.139 2.368 0.066
H9 -0.985 -0.371 1.110
H10 0.596 0.356 1.355
H11 -0.620 -0.303 -1.366
H12 0.979 0.383 -1.112
H13 1.053 -2.072 -1.534
H14 0.068 -2.347 -0.087

Bonds of each atom but hydrogen, with their lengths:
F1: C2 1.393
C2: F1 1.393, C3 1.506, H7 1.089, H8 1.090
C3: C2 1.506, C4 1.521, H9 1.093, H10 1.091
C4: C3 1.521, C5 1.512, H11 1.092, H12 1.092
C5: C4 1.512, Cl6 1.792, H13 1.085, H14 1.088
Cl6: C5 1.792

SMILES: FCCCCCl